**Bond dissociation enthalpy by substituent, calculated (isolated molecules, 298.15 K, ±2 kJ/mol)**

| substituent | molecule | product | bond dissociation enthalpy (kJ/mol) |
| --- | --- | --- | --- |
| dimethylamino | CN(C)CC(O)C[N+](=O)[O-] | CN(C)CC([O])C[N+](=O)[O-] + [H] | 439 |
| methylthio | CSCC(O)C[N+](=O)[O-] | CSCC([O])C[N+](=O)[O-] + [H] | 451 |
| cyclopropyl | O=[N+]([O-])CC(O)CC1CC1 | [O]C(CC1CC1)C[N+](=O)[O-] + [H] | 452 |
| methoxy | COCC(O)C[N+](=O)[O-] | COCC([O])C[N+](=O)[O-] + [H] | 452 |
| phenyl | O=[N+]([O-])CC(O)Cc1ccccc1 | [O]C(Cc1ccccc1)C[N+](=O)[O-] + [H] | 453 |
| vinyl | C=CCC(O)C[N+](=O)[O-] | C=CCC([O])C[N+](=O)[O-] + [H] | 453 |
| amino | NCC(O)C[N+](=O)[O-] | NCC([O])C[N+](=O)[O-] + [H] | 456 |
| aminomethyl | NCCC(O)C[N+](=O)[O-] | NCCC([O])C[N+](=O)[O-] + [H] | 457 |
| mercapto | O=[N+]([O-])CC(O)CS | [O]C(CS)C[N+](=O)[O-] + [H] | 459 |
| azido | [N-]=[N+]=NCC(O)C[N+](=O)[O-] | [N-]=[N+]=NCC([O])C[N+](=O)[O-] + [H] | 459 |
| carboxy | O=C(O)CC(O)C[N+](=O)[O-] | [O]C(CC(=O)O)C[N+](=O)[O-] + [H] | 459 |
| bromo | O=[N+]([O-])CC(O)CBr | [O]C(CBr)C[N+](=O)[O-] + [H] | 460 |
| nitro | O=[N+]([O-])CC(O)C[N+](=O)[O-] | [O]C(C[N+](=O)[O-])C[N+](=O)[O-] + [H] | 460 |
| fluoro | O=[N+]([O-])CC(O)CF | [O]C(CF)C[N+](=O)[O-] + [H] | 460 |
| ethynyl | C#CCC(O)C[N+](=O)[O-] | C#CCC([O])C[N+](=O)[O-] + [H] | 461 |
| hydroxy | O=[N+]([O-])CC(O)CO | [O]C(CO)C[N+](=O)[O-] + [H] | 461 |
| carbamoyl | NC(=O)CC(O)C[N+](=O)[O-] | NC(=O)CC([O])C[N+](=O)[O-] + [H] | 462 |
| cyano | N#CCC(O)C[N+](=O)[O-] | N#CCC([O])C[N+](=O)[O-] + [H] | 463 |
| phosphonooxy | O=[N+]([O-])CC(O)COP(=O)(O)O | [O]C(COP(=O)(O)O)C[N+](=O)[O-] + [H] | 466 |
| dimethoxyphosphoryl | COP(=O)(CC(O)C[N+](=O)[O-])OC | COP(=O)(CC([O])C[N+](=O)[O-])OC + [H] | 466 |